Bond dissociation enthalpy by substituent (computed, isolated molecules, 298.15 K, from a machine-learned potential, ±2 kJ/mol):

{"substituent": "hydroxymethyl", "molecule": "OCc1cccc(NCCc2ccccc2)c1", "product": "OCc1cccc([N]CCc2ccccc2)c1 + [H]", "bond_dissociation_enthalpy_kj_per_mol": 364}
{"substituent": "bromo", "molecule": "Brc1cccc(NCCc2ccccc2)c1", "product": "Brc1cccc([N]CCc2ccccc2)c1 + [H]", "bond_dissociation_enthalpy_kj_per_mol": 372}
{"substituent": "amino", "molecule": "Nc1cccc(NCCc2ccccc2)c1", "product": "Nc1cccc([N]CCc2ccccc2)c1 + [H]", "bond_dissociation_enthalpy_kj_per_mol": 374}
{"substituent": "vinyl", "molecule": "C=Cc1cccc(NCCc2ccccc2)c1", "product": "C=Cc1cccc([N]CCc2ccccc2)c1 + [H]", "bond_dissociation_enthalpy_kj_per_mol": 374}
{"substituent": "nitro", "molecule": "O=[N+]([O-])c1cccc(NCCc2ccccc2)c1", "product": "O=[N+]([O-])c1cccc([N]CCc2ccccc2)c1 + [H]", "bond_dissociation_enthalpy_kj_per_mol": 374}
{"substituent": "cyano", "molecule": "N#Cc1cccc(NCCc2ccccc2)c1", "product": "N#Cc1cccc([N]CCc2ccccc2)c1 + [H]", "bond_dissociation_enthalpy_kj_per_mol": 375}
{"substituent": "carbamoyl", "molecule": "NC(=O)c1cccc(NCCc2ccccc2)c1", "product": "NC(=O)c1cccc([N]CCc2ccccc2)c1 + [H]", "bond_dissociation_enthalpy_kj_per_mol": 377}
{"substituent": "acetyl", "molecule": "CC(=O)c1cccc(NCCc2ccccc2)c1", "product": "CC(=O)c1cccc([N]CCc2ccccc2)c1 + [H]", "bond_dissociation_enthalpy_kj_per_mol": 379}

{"substituent": "ethynyl", "molecule": "C#CCNC(=O)C(N)C=O", "product": "C#CC[NH] + NC([C]=O)C=O", "bond_dissociation_enthalpy_kj_per_mol": 425}
{"substituent": "cyano", "molecule": "N#CCNC(=O)C(N)C=O", "product": "N#CC[NH] + NC([C]=O)C=O", "bond_dissociation_enthalpy_kj_per_mol": 425}
{"substituent": "H", "molecule": "CNC(=O)C(N)C=O", "product": "C[NH] + NC([C]=O)C=O", "bond_dissociation_enthalpy_kj_per_mol": 426}
{"substituent": "methyl", "molecule": "CCNC(=O)C(N)C=O", "product": "CC[NH] + NC([C]=O)C=O", "bond_dissociation_enthalpy_kj_per_mol": 427}
{"substituent": "ethyl", "molecule": "CCCNC(=O)C(N)C=O", "product": "CCC[NH] + NC([C]=O)C=O", "bond_dissociation_enthalpy_kj_per_mol": 427}
{"substituent": "trifluoromethyl", "molecule": "NC(C=O)C(=O)NCC(F)(F)F", "product": "NC([C]=O)C=O + [NH]CC(F)(F)F", "bond_dissociation_enthalpy_kj_per_mol": 429}
{"substituent": "dimethylamino", "molecule": "CN(C)CNC(=O)C(N)C=O", "product": "CN(C)C[NH] + NC([C]=O)C=O", "bond_dissociation_enthalpy_kj_per_mol": 430}
{"substituent": "acetamido", "molecule": "CC(=O)NCNC(=O)C(N)C=O", "product": "CC(=O)NC[NH] + NC([C]=O)C=O", "bond_dissociation_enthalpy_kj_per_mol": 433}

{"substituent": "benzyl", "molecule": "CC(=O)NN1CCN(Cc2ccccc2)CC1", "product": "CC(=O)NN1C[CH]N(Cc2ccccc2)CC1 + [H]", "bond_dissociation_enthalpy_kj_per_mol": 390}
{"substituent": "H", "molecule": "CC(=O)NN1CCNCC1", "product": "CC(=O)NN1C[CH]NCC1 + [H]", "bond_dissociation_enthalpy_kj_per_mol": 390}
{"substituent": "vinyl", "molecule": "C=CN1CCN(NC(C)=O)CC1", "product": "C=CN1[CH]CN(NC(C)=O)CC1 + [H]", "bond_dissociation_enthalpy_kj_per_mol": 390}
{"substituent": "isopropyl", "molecule": "CC(=O)NN1CCN(C(C)C)CC1", "product": "CC(=O)NN1C[CH]N(C(C)C)CC1 + [H]", "bond_dissociation_enthalpy_kj_per_mol": 392}
{"substituent": "methylthio", "molecule": "CSN1CCN(NC(C)=O)CC1", "product": "CSN1[CH]CN(NC(C)=O)CC1 + [H]", "bond_dissociation_enthalpy_kj_per_mol": 393}
{"substituent": "mercapto", "molecule": "CC(=O)NN1CCN(S)CC1", "product": "CC(=O)NN1C[CH]N(S)CC1 + [H]", "bond_dissociation_enthalpy_kj_per_mol": 396}
{"substituent": "formyl", "molecule": "CC(=O)NN1CCN(C=O)CC1", "product": "CC(=O)NN1C[CH]N(C=O)CC1 + [H]", "bond_dissociation_enthalpy_kj_per_mol": 399}
{"substituent": "trifluoromethyl", "molecule": "CC(=O)NN1CCN(C(F)(F)F)CC1", "product": "CC(=O)NN1C[CH]N(C(F)(F)F)CC1 + [H]", "bond_dissociation_enthalpy_kj_per_mol": 403}